A distorted molecule: computed positions (bohr), relaxed positions (bohr), forces (hartree/bohr, ±0.00018) and work on the way back, half of force times distance (hartree); atoms in the order of the SMILES, hydrogens last

CO[C@@](O)(CC1CCC1)S(C)(=O)=O

atom,x (bohr),y (bohr),z (bohr),x0 (bohr),y0 (bohr),z0 (bohr),Fx (hartree/bohr),Fy (hartree/bohr),Fz (hartree/bohr),work (hartree)
C1,-0.224,1.673,-5.302,-0.258,1.614,-5.105,-0.0819,-0.0290,0.0108,0.0033
O2,0.326,1.582,-2.738,0.574,1.655,-2.541,0.0983,0.0269,0.0288,0.0160
C3,-1.048,1.040,-0.773,-1.172,0.901,-0.708,-0.0688,-0.0963,-0.0124,0.0106
O4,-2.926,-1.087,-1.696,-2.751,-1.037,-1.457,0.0678,-0.0040,0.0545,0.0123
C5,0.215,0.031,1.554,0.269,0.179,1.652,0.0414,0.0773,0.0476,0.0092
C6,1.980,-2.130,1.309,1.905,-2.142,1.279,-0.0372,-0.0063,-0.0119,0.0016
C7,3.294,-3.006,3.669,3.390,-3.116,3.598,0.0513,-0.0071,0.0177,0.0022
C8,3.065,-5.737,2.723,2.891,-5.835,2.659,-0.0537,-0.0474,-0.0154,0.0075
C9,0.613,-4.768,1.047,0.665,-4.780,1.095,0.0743,-0.0082,-0.0314,0.0012
S10,-3.167,3.456,0.021,-3.317,3.610,-0.061,0.0576,0.0692,-0.3626,0.0159
C11,-1.343,6.299,-0.640,-1.445,6.332,-0.527,-0.0127,0.0271,0.1221,0.0080
O12,-4.943,3.519,-2.177,-5.171,3.493,-2.068,0.0224,-0.0187,0.0316,-0.0006
O13,-4.111,3.735,2.226,-4.136,3.574,2.520,-0.1110,0.0084,0.3022,0.0451
H14,-0.956,-0.309,-5.646,-0.734,-0.300,-5.686,0.0117,0.0243,-0.0153,0.0017
H15,-1.908,2.940,-5.272,-1.883,2.847,-5.404,0.0129,-0.0035,-0.0270,0.0021
H16,1.352,2.234,-6.440,1.335,2.289,-6.205,0.0079,0.0029,0.0035,0.0004
H17,-4.206,-0.222,-2.479,-4.157,-0.303,-2.373,-0.0439,0.0305,-0.0259,-0.0037
H18,1.499,1.961,2.343,1.449,1.783,2.197,-0.0305,-0.0502,-0.0222,0.0069
H19,-1.066,-0.198,3.246,-1.096,-0.137,3.160,0.0035,0.0001,-0.0272,0.0011
H20,3.205,-1.837,-0.274,3.190,-1.854,-0.306,0.0125,0.0002,-0.0061,0.0000
H21,5.345,-2.438,3.946,5.336,-2.499,3.834,-0.0255,0.0015,-0.0025,0.0002
H22,2.292,-2.631,5.493,2.343,-2.736,5.333,0.0032,-0.0051,-0.0189,0.0019
H23,2.300,-7.275,3.984,2.482,-7.276,4.063,0.0196,0.0178,-0.0026,0.0017
H24,4.500,-6.676,1.422,4.415,-6.492,1.442,-0.0116,0.0252,0.0205,0.0030
H25,-1.034,-4.743,2.183,-1.093,-4.824,2.168,-0.0198,-0.0073,0.0031,0.0009
H26,0.534,-5.629,-0.975,0.320,-5.550,-0.776,-0.0101,0.0177,0.0400,0.0058
H27,-2.731,8.067,0.378,-2.681,7.909,-0.067,0.0379,-0.0558,-0.0385,0.0139
H28,-0.710,6.751,-2.479,-0.822,6.424,-2.477,0.0062,-0.0017,-0.0151,-0.0001
H29,0.206,6.106,1.021,0.149,6.272,0.763,-0.0219,0.0117,-0.0471,0.0077

Sum of the work: 0.1758 hartree. Energy above the relaxed shape: 0.1825 hartree